**Bond strengths of COC(=O)C1=CC(c2ccc(Cl)cc2)C1 (calculated, gas phase, 298.15 K, machine-learned potential, ±3 kJ/mol)**

| bond | radicals formed | bond dissociation enthalpy (kJ/mol) |
| --- | --- | --- |
| C-H | COC(=O)C1=C[C](c2ccc(Cl)cc2)C1 + [H] | 328 |
| C-O | [CH3] + [O]C(=O)C1=CC(c2ccc(Cl)cc2)C1 | 370 |
| C-C | COC(=O)C1=C[CH]C1 + Clc1cc[c]cc1 | 386 |
| C-H | COC(=O)C1=CC(c2ccc(Cl)cc2)[CH]1 + [H] | 387 |
| C-Cl | COC(=O)C1=CC(c2cc[c]cc2)C1 + [Cl] | 407 |
| C-H | [CH2]OC(=O)C1=CC(c2ccc(Cl)cc2)C1 + [H] | 415 |
| C-O | C[O] + O=[C]C1=CC(c2ccc(Cl)cc2)C1 | 418 |
| C-C | CO[C]=O + Clc1ccc(C2C=[C]C2)cc1 | 448 |
| C-H | COC(=O)C1=[C]C(c2ccc(Cl)cc2)C1 + [H] | 472 |
| C-H | COC(=O)C1=CC(c2[c]cc(Cl)cc2)C1 + [H] | 472 |
| C-H | COC(=O)C1=CC(c2c[c]c(Cl)cc2)C1 + [H] | 478 |